**Conformers (calculated, isolated molecules, atoms numbered as in the SMILES, hydrogens last, from a machine-learned potential, ±0.1 kcal/mol)**

**CC(=O)CNC(=O)OCC#N**

{"conformer": "1", "shape": "C1-C2-C4-N5 -179°; C2-C4-N5-C6 179°; C4-N5-C6-O7 0°; N5-C6-O8-C9 -177°; C6-O8-C9-C10 81°", "delta_e_kcal_per_mol": 0.00}
{"conformer": "2", "shape": "C1-C2-C4-N5 -180°; C2-C4-N5-C6 -179°; C4-N5-C6-O7 0°; N5-C6-O8-C9 -180°; C6-O8-C9-C10 -180°", "delta_e_kcal_per_mol": 0.34}
{"conformer": "3", "shape": "C1-C2-C4-N5 -171°; C2-C4-N5-C6 82°; C4-N5-C6-O7 17°; N5-C6-O8-C9 -175°; C6-O8-C9-C10 82°", "delta_e_kcal_per_mol": 1.04}
{"conformer": "4", "shape": "C1-C2-C4-N5 -171°; C2-C4-N5-C6 71°; C4-N5-C6-O7 18°; N5-C6-O8-C9 -180°; C6-O8-C9-C10 -180°", "delta_e_kcal_per_mol": 1.27}
{"conformer": "5", "shape": "C1-C2-C4-N5 -180°; C2-C4-N5-C6 -180°; C4-N5-C6-O7 180°; N5-C6-O8-C9 180°; C6-O8-C9-C10 180°", "delta_e_kcal_per_mol": 1.51}

**OC/C=C/CC1CC1**

{"conformer": "1", "shape": "H9-O1-C2-C3 -54°; O1-C2-C3-C4 117°; C3-C4-C5-C6 120°; C4-C5-C6-C7 154°", "delta_e_kcal_per_mol": 0.00}
{"conformer": "2", "shape": "H9-O1-C2-C3 53°; O1-C2-C3-C4 -118°; C3-C4-C5-C6 -5°; C4-C5-C6-C7 155°", "delta_e_kcal_per_mol": 0.14}
{"conformer": "3", "shape": "H9-O1-C2-C3 -54°; O1-C2-C3-C4 118°; C3-C4-C5-C6 119°; C4-C5-C6-C7 -82°", "delta_e_kcal_per_mol": 0.21}
{"conformer": "4", "shape": "H9-O1-C2-C3 53°; O1-C2-C3-C4 -119°; C3-C4-C5-C6 117°; C4-C5-C6-C7 -83°", "delta_e_kcal_per_mol": 0.29}

**OC/C=C\CC1CC1**

{"conformer": "1", "shape": "H9-O1-C2-C3 -49°; O1-C2-C3-C4 111°; C3-C4-C5-C6 -105°; C4-C5-C6-C7 156°", "delta_e_kcal_per_mol": 0.00}
{"conformer": "2", "shape": "H9-O1-C2-C3 53°; O1-C2-C3-C4 -121°; C3-C4-C5-C6 126°; C4-C5-C6-C7 153°", "delta_e_kcal_per_mol": 0.05}
{"conformer": "3", "shape": "H9-O1-C2-C3 -54°; O1-C2-C3-C4 120°; C3-C4-C5-C6 112°; C4-C5-C6-C7 82°", "delta_e_kcal_per_mol": 0.10}
{"conformer": "4", "shape": "H9-O1-C2-C3 -53°; O1-C2-C3-C4 120°; C3-C4-C5-C6 109°; C4-C5-C6-C7 -85°", "delta_e_kcal_per_mol": 0.19}

**CCO[C@@]1([C@@H](C)[C@H]2[C@@H]3CCC[C@@H]32)C[C@@H](C(C)(C)CBr)NC[C@H]1C#N**

{"conformer": "1", "shape": "C1-C2-O3-C4 164°; C2-O3-C4-C5 67°; O3-C4-C5-C6 -87°; C4-C5-C7-C8 92°; C13-C14-C15-C16 178°; O3 on C4 equatorial; C5 on C4 axial; C15 on C14 equatorial; C23 on C22 axial", "delta_e_kcal_per_mol": 0.00}
{"conformer": "2", "shape": "C1-C2-O3-C4 160°; C2-O3-C4-C5 58°; O3-C4-C5-C6 59°; C4-C5-C7-C8 89°; C13-C14-C15-C16 -54°; O3 on C4 equatorial; C5 on C4 axial; C15 on C14 equatorial; C23 on C22 axial", "delta_e_kcal_per_mol": 2.33}
{"conformer": "3", "shape": "C1-C2-O3-C4 159°; C2-O3-C4-C5 59°; O3-C4-C5-C6 62°; C4-C5-C7-C8 89°; C13-C14-C15-C16 -74°; O3 on C4 equatorial; C5 on C4 axial; C15 on C14 equatorial; C23 on C22 axial", "delta_e_kcal_per_mol": 2.38}
{"conformer": "4", "shape": "C1-C2-O3-C4 161°; C2-O3-C4-C5 58°; O3-C4-C5-C6 61°; C4-C5-C7-C8 89°; C13-C14-C15-C16 -35°; O3 on C4 equatorial; C5 on C4 axial; C15 on C14 equatorial; C23 on C22 axial", "delta_e_kcal_per_mol": 3.02}
{"conformer": "5", "shape": "C1-C2-O3-C4 180°; C2-O3-C4-C5 -134°; O3-C4-C5-C6 -43°; C4-C5-C7-C8 -142°; C13-C14-C15-C16 67°; O3 on C4 equatorial; C5 on C4 axial; C15 on C14 equatorial; C23 on C22 axial", "delta_e_kcal_per_mol": 3.12}